Reaction enthalpies from bond strengths, computed (isolated molecules, 298.15 K, bond dissociation enthalpies in kJ/mol, ±2 kJ/mol)

NCCOC(=O)NCc1ccccc1 + N -> NNCc1ccccc1 + NCCOC=O
Broken: N-C in NCCOC(=O)NCc1ccccc1 427.4, N-H in N 448.6
Formed: N-N in NNCc1ccccc1 273.6, C-H in NCCOC=O 413.8
ΔH = 876.0 - 687.4 = 188.6 kJ/mol

CSC1COC(=O)C1 + Br -> O=C1CC(Br)CO1 + CS
Broken: C-S in CSC1COC(=O)C1 296.0, Br-H in Br 364.7
Formed: C-Br in O=C1CC(Br)CO1 283.1, S-H in CS 360.3
ΔH = 660.7 - 643.4 = 17.3 kJ/mol

COc1ccccc1C(C)=O + Cl -> CC(=O)Cl + COc1ccccc1
Broken: C-C in COc1ccccc1C(C)=O 399.6, Cl-H in Cl 431.1
Formed: C-Cl in CC(=O)Cl 352.4, C-H in COc1ccccc1 470.7
ΔH = 830.7 - 823.1 = 7.6 kJ/mol

COc1ccc2cc(N)oc2c1 + Br -> CBr + Nc1cc2ccc(O)cc2o1
Broken: C-O in COc1ccc2cc(N)oc2c1 241.9, Br-H in Br 364.7
Formed: C-Br in CBr 293.5, O-H in Nc1cc2ccc(O)cc2o1 336.1
ΔH = 606.6 - 629.6 = -23.0 kJ/mol

FC(F)(F)C1CCN(Cl)CC1 + C -> CCl + FC(F)(F)C1CCNCC1
Broken: Cl-N in FC(F)(F)C1CCN(Cl)CC1 248.7, C-H in C 438.0
Formed: Cl-C in CCl 349.7, N-H in FC(F)(F)C1CCNCC1 401.9
ΔH = 686.7 - 751.6 = -64.9 kJ/mol